Relaxed molecules, calculated positions (Å). Atoms in no particular order

{"atoms": ["O", "H", "H", "C", "H", "H", "H", "H", "C", "H", "H", "O", "C", "C"],
 "positions": [[-0.961, 0.444, -0.712], [2.859, 0.099, 0.06], [1.824, -1.302, -0.196], [-0.566, -0.109, 0.561], [1.112, -0.003, 1.837], [1.612, 0.142, -1.183], [-1.261, 0.244, 1.321], [-2.398, 0.587, -2.076], [-2.192, 0.12, -1.109], [-0.646, -1.195, 0.507], [0.884, 1.425, 0.846], [-2.963, -0.575, -0.507], [1.845, -0.212, -0.181], [0.85, 0.335, 0.832]]}

Bonds of each atom but hydrogen, with their lengths:
O1: C4 1.443, C9 1.333
C4: O1 1.443, H7 1.089, H10 1.090, C14 1.509
C9: O1 1.333, H8 1.093, O12 1.200
O12: C9 1.200
C13: H2 1.088, H3 1.090, H6 1.088, C14 1.522
C14: C4 1.509, H5 1.092, H11 1.091, C13 1.522

Double bond: C9=O12

SMILES: CCCOC=O

Atoms in the order of the SMILES: C13, C14, C4, O1, C9, O12

{"atoms": ["C", "C", "C", "H", "S", "H", "C", "H", "H", "H", "H", "H", "C", "O", "C", "C", "H", "C", "H", "C", "H", "C", "C", "H", "H"],
 "positions": [[-1.543, -1.406, -2.554], [-0.935, -0.819, 0.421], [-0.625, -2.176, -1.653], [-1.56, -0.349, -2.283], [-2.221, 0.063, 0.872], [1.415, 2.371, 3.909], [1.223, 2.241, 2.854], [0.789, 0.129, 3.021], [0.704, -2.819, -3.154], [-2.568, -1.768, -2.46], [-0.289, -2.835, 0.354], [-1.999, -2.576, -0.056], [-0.988, -2.197, -0.187], [0.35, -0.428, 0.51], [1.323, 3.324, 1.987], [0.728, 1.904, 0.131], [0.532, 1.747, -0.919], [1.079, 3.153, 0.629], [1.105, -3.361, -1.432], [0.876, 0.986, 2.368], [-1.233, -1.495, -3.592], [0.452, -2.821, -2.102], [0.631, 0.842, 1.014], [1.16, 3.993, -0.046], [1.595, 4.298, 2.369]]}

Bonds of each atom but hydrogen, with their lengths:
C1: C3 1.499, H4 1.091, H10 1.091, H21 1.087
C2: S5 1.623, C13 1.507, O14 1.346
C3: C1 1.499, C13 1.510, C22 1.333
S5: C2 1.623
C7: H6 1.080, C15 1.391, C20 1.390
C13: C2 1.507, C3 1.510, H11 1.090, H12 1.088
O14: C2 1.346, C23 1.395
C15: C7 1.391, C18 1.390, H25 1.081
C16: H17 1.080, C18 1.390, C23 1.385
C18: C15 1.390, C16 1.390, H24 1.081
C20: C7 1.390, H8 1.081, C23 1.384
C22: C3 1.333, H9 1.082, H19 1.080
C23: O14 1.395, C16 1.385, C20 1.384

Double bonds: C2=S5, C3=C22
Aromatic bonds: C7:C15, C7:C20, C15:C18, C16:C18, C16:C23, C20:C23

SMILES: C=C(C)CC(=S)Oc1ccccc1

Atoms in the order of the SMILES: C22, C3, C1, C13, C2, S5, O14, C23, C16, C18, C15, C7, C20

{"atoms": ["H", "H", "C", "H", "O", "H", "H", "H", "H", "H", "H", "N", "C", "N", "H", "C", "C", "C", "C", "C", "H", "H", "C", "C", "C"],
 "positions": [[1.221, -4.247, -0.957], [-0.836, 3.102, 2.84], [-0.228, -1.334, -1.371], [1.859, 0.518, -0.483], [-0.747, -1.757, -0.183], [1.66, 1.12, -2.14], [-0.508, -3.44, 0.995], [-1.944, 1.82, 2.386], [-1.75, 1.091, 0.204], [-1.736, 0.097, -1.802], [1.621, 2.251, -0.785], [-0.099, 1.115, -1.045], [0.636, -2.261, -1.857], [-0.021, 0.623, 4.567], [1.191, -2.189, -2.777], [-0.099, 1.786, 1.297], [-0.69, 1.318, 0.188], [0.653, -3.336, -0.909], [-0.414, 1.252, 3.68], [-0.649, 0.017, -1.832], [0.963, 1.983, 1.336], [-0.332, 0.143, -2.867], [-0.198, -2.973, 0.079], [-0.892, 2.053, 2.545], [1.34, 1.251, -1.109]]}

Bonds of each atom but hydrogen, with their lengths:
C3: O5 1.364, C13 1.357, C20 1.488
O5: C3 1.364, C23 1.360
N12: C17 1.382, C20 1.459, C25 1.447
C13: C3 1.357, H15 1.077, C18 1.433
N14: C19 1.156
C16: C17 1.341, H21 1.081, C24 1.503
C17: H9 1.084, N12 1.382, C16 1.341
C18: H1 1.075, C13 1.433, C23 1.354
C19: N14 1.156, C24 1.469
C20: C3 1.488, H10 1.090, N12 1.459, H22 1.090
C23: O5 1.360, H7 1.074, C18 1.354
C24: H2 1.091, H8 1.089, C16 1.503, C19 1.469
C25: H4 1.095, H6 1.087, H11 1.088, N12 1.447

Double bond: C16=C17
Triple bond: N14#C19
Aromatic bonds: C3:O5, C3:C13, O5:C23, C13:C18, C18:C23

C17=C16 E: N12 and C24 on opposite sides

SMILES: CN(/C=C/CC#N)Cc1ccco1

Atoms in the order of the SMILES: C25, N12, C17, C16, C24, C19, N14, C20, C3, C13, C18, C23, O5